Bond strengths (calculated, isolated molecules, 298.15 K, ±0.02 eV)

O=C1CC(c2cccs2)C(=O)O1:

bond	radicals formed	bond dissociation enthalpy (eV)
C-C	O=C1[CH]CC(=O)O1 + [c]1cccs1	4.324
C-H	O=C1[CH]C(c2cccs2)C(=O)O1 + hydrogen atom ([H])	4.115
C-H	O=C1C[C](c2cccs2)C(=O)O1 + hydrogen atom ([H])	3.284
C-H	O=C1CC(c2[c]ccs2)C(=O)O1 + hydrogen atom ([H])	5.041
C-H	O=C1CC(c2c[c]cs2)C(=O)O1 + hydrogen atom ([H])	5.021
C-H	O=C1CC(c2cc[c]s2)C(=O)O1 + hydrogen atom ([H])	5.121

O=C1CC(c2ccncc2)C(=O)O1:

bond	radicals formed	bond dissociation enthalpy (eV)
C-C	O=C1[CH]CC(=O)O1 + [c]1ccncc1	4.080
C-H	O=C1[CH]C(c2ccncc2)C(=O)O1 + hydrogen atom ([H])	4.116
C-H	O=C1C[C](c2ccncc2)C(=O)O1 + hydrogen atom ([H])	3.535
C-H	O=C1CC(c2[c]cncc2)C(=O)O1 + hydrogen atom ([H])	4.874
C-H	O=C1CC(c2c[c]ncc2)C(=O)O1 + hydrogen atom ([H])	4.664